**Calculated enthalpies of homolysis (isolated molecules, 298.15 K, ±0.4 kcal/mol)**

C#CCC=CNCC=C:

bond	radicals formed	enthalpy of homolysis (kcal/mol)
C-H	[C]#CCC=CNCC=C + hydrogen atom, [H]	132.5
C-H	C#CC[C]=CNCC=C + hydrogen atom, [H]	111.5
C-H	[CH]=CCNC=CCC#C + hydrogen atom, [H]	111.3
C-H	C#CCC=CNC[C]=C + hydrogen atom, [H]	107.8
C-H	C#CCC=[C]NCC=C + hydrogen atom, [H]	107.6
C-C	[C]#C + [CH2]C=CNCC=C	107.5
C-N	[CH]=CCC#C + C=CC[NH]	100.8
C-C	C#CCC=CN[CH2] + vinyl radical, [CH]=C	92.3
C-C	C#C[CH2] + [CH]=CNCC=C	90.5
N-H	C#CCC=C[N]CC=C + hydrogen atom, [H]	85.6
C-H	C#CCC=CN[CH]C=C + hydrogen atom, [H]	76.8
C-H	C#C[CH]C=CNCC=C + hydrogen atom, [H]	74.0
C-N	C#CCC=C[NH] + allyl radical, [CH2]C=C	55.8

CSSC[SiH3]:

bond	radicals formed	enthalpy of homolysis (kcal/mol)
C-H	[CH2]SSC[SiH3] + hydrogen atom, [H]	95.2
Si-H	CSSC[SiH2] + hydrogen atom, [H]	91.7
C-H	CSS[CH][SiH3] + hydrogen atom, [H]	90.2
C-Si	[CH2]SSC + [SiH3]	80.3
S-S	C[S] + [SiH3]C[S]	62.1
C-S	methyl radical, [CH3] + [SiH3]CS[S]	58.2
C-S	CS[S] + [CH2][SiH3]	56.2

O=CCOCCl:

bond	radicals formed	enthalpy of homolysis (kcal/mol)
C-H	O=CCO[CH]Cl + hydrogen atom, [H]	96.9
C-H	O=[C]COCCl + hydrogen atom, [H]	89.0
C-H	O=C[CH]OCCl + hydrogen atom, [H]	86.1
C-O	[O]CC=O + [CH2]Cl	86.0
C-Cl	[CH2]OCC=O + chlorine atom, [Cl]	83.2
C-C	formyl radical, [CH]=O + [CH2]OCCl	79.6
C-O	[CH2]C=O + [O]CCl	76.4

Fc1cc[nH]c1:

bond	radicals formed	enthalpy of homolysis (kcal/mol)
C-F	fluorine atom, [F] + [c]1cc[nH]c1	127.8
C-H	Fc1[c][nH]cc1 + hydrogen atom, [H]	121.8
C-H	Fc1[c]c[nH]c1 + hydrogen atom, [H]	121.1
C-H	Fc1c[c][nH]c1 + hydrogen atom, [H]	119.9
N-H	FC1=C[N]C=C1 + hydrogen atom, [H]	93.0